Reaction enthalpies from bond strengths, calculated (isolated molecules, 298.15 K, bond dissociation enthalpies in kcal/mol, ±0.6 kcal/mol)

O=C(O)c1cncc(C2CC2)c1 + ammonia, N -> NC(=O)c1cncc(C2CC2)c1 + water, O; broken C-O in O=C(O)c1cncc(C2CC2)c1 109.8, N-H in ammonia, N 107.2; formed C-N in NC(=O)c1cncc(C2CC2)c1 98.8, O-H in water, O 118.6; ΔH 217.0 - 217.4 = -0.4 kcal/mol